Enthalpies of homolysis, calculated (isolated molecules, 298.15 K, ±1.9 kJ/mol)

COC(=O)CN=C=S

bond: radicals formed | enthalpy of homolysis (kJ/mol)
- C-O: [CH3] + [O]C(=O)CN=C=S | 376.8
- C-O: C[O] + O=[C]CN=C=S | 416.8
- C-C: CO[C]=O + [CH2]N=C=S | 340.8
- C-N: [CH2]C(=O)OC + [N]=C=S | 281.0
- C-H: [CH2]OC(=O)CN=C=S + [H] | 418.7
- C-H: COC(=O)[CH]N=C=S + [H] | 351.2

COCN=C=S

- C-O: [CH3] + [O]CN=C=S | 354.0
- C-O: C[O] + [CH2]N=C=S | 327.5
- C-N: [CH2]OC + [N]=C=S | 303.4
- C-H: [CH2]OCN=C=S + [H] | 409.6
- C-H: CO[CH]N=C=S + [H] | 369.4

CS(=O)(=O)CN=C=S

- C-S: [CH3] + O=[S](=O)CN=C=S | 303.5
- C-S: C[S](=O)=O + [CH2]N=C=S | 244.4
- C-N: [CH2]S(C)(=O)=O + [N]=C=S | 303.2
- C-H: [CH2]S(=O)(=O)CN=C=S + [H] | 439.3
- C-H: CS(=O)(=O)[CH]N=C=S + [H] | 377.1

FC(F)(F)OCN=C=S

- C-F: [F] + F[C](F)OCN=C=S | 535.6
- C-O: F[C](F)F + [O]CN=C=S | 424.0
- C-O: [O]C(F)(F)F + [CH2]N=C=S | 364.0
- C-N: [CH2]OC(F)(F)F + [N]=C=S | 302.2
- C-H: FC(F)(F)O[CH]N=C=S + [H] | 379.9

FC(F)CN=C=S

- C-F: [F] + F[CH]CN=C=S | 502.7
- C-C: F[CH]F + [CH2]N=C=S | 348.8
- C-N: [CH2]C(F)F + [N]=C=S | 305.0
- C-H: F[C](F)CN=C=S + [H] | 430.3
- C-H: FC(F)[CH]N=C=S + [H] | 382.1

N#CCCN=C=S

- C-C: [C]#N + [CH2]CN=C=S | 500.3
- C-C: [CH2]C#N + [CH2]N=C=S | 301.3
- C-N: [CH2]CC#N + [N]=C=S | 304.9
- C-H: N#C[CH]CN=C=S + [H] | 395.7
- C-H: N#CC[CH]N=C=S + [H] | 379.7